Calculated positions (Å) and forces (kcal/mol/Å, ±0.2), distorted molecules. Atoms in the order of the SMILES, hydrogens last

COC(=O)CC(=O)C[C@H](O)C(N)=O:

Energy above the relaxed shape: 263.2 kcal/mol

C1: at (2.979, -1.352, -2.703); force (-379.0, -347.8, -87.1)
O2: at (2.494, -1.508, -1.523); force (-57.8, 125.6, 185.5)
C3: at (2.338, -0.055, -1.029); force (-122.9, -82.3, 96.0)
O4: at (2.257, 0.964, -1.613); force (35.8, -13.5, -21.2)
C5: at (1.373, -0.244, 0.502); force (88.6, 79.9, -20.5)
C6: at (-0.120, -0.519, 0.270); force (212.7, 47.1, -11.7)
O7: at (-0.382, -0.517, -0.866); force (-98.0, -13.0, -85.5)
C8: at (-0.733, -0.602, 1.485); force (-133.5, -87.5, 46.6)
C9: at (-1.991, 0.139, 1.462); force (-98.6, -11.2, -100.1)
O10: at (-3.072, -0.386, 0.501); force (-16.5, 10.7, 81.6)
C11: at (-1.977, 1.540, 1.085); force (198.7, 163.3, 161.2)
N12: at (-2.897, 2.413, 0.741); force (-97.4, -161.7, -63.3)
O13: at (-0.865, 2.226, 1.830); force (-101.5, -84.8, -91.9)
H14: at (3.042, -2.513, -2.809); force (10.3, 43.1, -53.9)
H15: at (3.701, -1.012, -2.681); force (514.3, 226.7, 5.3)
H16: at (2.391, -0.799, -3.286); force (-62.5, 33.6, -71.0)
H17: at (1.564, 0.927, 0.970); force (-19.3, -81.9, -19.0)
H18: at (1.854, -1.041, 1.066); force (2.2, 6.9, 8.4)
H19: at (-0.955, -1.728, 1.635); force (-8.3, 30.0, -12.1)
H20: at (-0.389, -0.447, 2.432); force (62.4, 29.4, 41.1)
H21: at (-2.621, 0.047, 2.249); force (-20.7, -0.9, 76.3)
H22: at (-2.614, -0.566, -0.251); force (44.1, -22.9, -87.1)
H23: at (-3.592, 1.717, 0.150); force (29.8, 70.7, 33.3)
H24: at (-2.708, 3.317, 0.455); force (17.1, 40.5, -10.9)

O[C@H]1C=CCC[C@@H]1CF:

Energy above the relaxed shape: 3.3 kcal/mol

O1: at (-2.401, 0.420, 0.058); force (0.3, 0.5, 0.6)
C2: at (-1.015, 0.654, -0.148); force (0.3, 0.3, 0.1)
C3: at (-0.539, 1.415, 1.054); force (-0.1, -0.2, -0.6)
C4: at (0.612, 1.174, 1.679); force (-0.1, 0.5, 0.5)
C5: at (1.583, 0.121, 1.232); force (-0.3, -1.5, 0.8)
C6: at (1.269, -0.357, -0.179); force (-20.6, -54.8, 50.2)
C7: at (-0.224, -0.637, -0.344); force (-0.7, -1.5, 2.0)
C8: at (-0.460, -1.242, -1.707); force (0.2, 0.1, -0.6)
F9: at (-1.823, -1.471, -1.929); force (0.1, 0.0, 0.0)
H10: at (-2.706, -0.145, -0.655); force (-0.2, -0.6, -0.6)
H11: at (-0.881, 1.280, -1.044); force (-0.1, 0.1, 0.1)
H12: at (-1.214, 2.182, 1.411); force (-0.2, 0.1, 0.2)
H13: at (0.868, 1.753, 2.558); force (0.0, -0.3, -0.2)
H14: at (2.601, 0.513, 1.278); force (-0.1, -0.1, -0.2)
H15: at (1.549, -0.721, 1.929); force (0.3, 0.3, 0.4)
H16: at (1.539, 0.357, -0.837); force (22.2, 58.5, -53.6)
H17: at (1.851, -1.248, -0.417); force (-0.5, -1.4, 1.0)
H18: at (-0.550, -1.343, 0.425); force (-0.5, 0.1, -0.3)
H19: at (-0.123, -0.566, -2.495); force (-0.1, -0.1, 0.0)
H20: at (0.045, -2.201, -1.814); force (0.1, -0.1, 0.2)

C=C(C)[C@](C)(N)O:

Energy above the relaxed shape: 32.3 kcal/mol

C1: at (-1.246, -0.462, 1.575); force (83.3, 111.1, -58.6)
C2: at (-0.358, 0.305, 0.677); force (-94.4, -98.1, 74.9)
C3: at (0.242, 1.584, 1.052); force (31.0, -3.7, 68.4)
C4: at (-0.046, -0.378, -0.617); force (90.2, -1.7, 0.9)
C5: at (1.395, -0.983, -0.530); force (-25.8, -3.7, -50.1)
N6: at (0.066, 0.612, -1.641); force (-89.5, 65.2, 19.7)
O7: at (-0.803, -1.470, -0.950); force (-99.8, 14.4, -6.9)
H8: at (-1.654, -1.358, 1.255); force (-14.3, -35.0, -8.2)
H9: at (-1.527, 0.018, 2.499); force (-0.9, -5.3, 3.5)
H10: at (0.017, 1.803, 2.191); force (-1.8, 1.9, -57.9)
H11: at (1.353, 1.533, 1.071); force (-11.7, -4.8, -6.5)
H12: at (0.023, 2.319, 0.318); force (-10.9, 24.5, -2.8)
H13: at (2.097, -0.251, -0.299); force (26.4, 31.7, 7.8)
H14: at (1.478, -1.752, 0.162); force (-4.6, -31.6, 32.0)
H15: at (1.662, -1.424, -1.522); force (-6.9, 10.3, 14.4)
H16: at (-0.948, 1.027, -1.751); force (56.6, -14.0, 5.5)
H17: at (0.212, 0.222, -2.519); force (14.8, -27.3, -39.8)
H18: at (-1.768, -1.083, -1.020); force (58.0, -34.0, 3.4)

CC(=O)[C@](N)(C#N)COC(F)(F)F:

Energy above the relaxed shape: 6.4 kcal/mol

C1: at (0.664, 0.170, -2.105); force (21.2, -16.3, -29.8)
C2: at (0.129, -0.942, -1.285); force (-36.9, 33.2, 24.7)
O3: at (0.375, -2.094, -1.388); force (14.9, -31.7, -8.4)
C4: at (-0.941, -0.509, -0.177); force (21.0, -43.7, 15.7)
N5: at (-1.344, -1.632, 0.695); force (-9.8, 0.0, -22.7)
C6: at (-2.101, -0.017, -0.861); force (-5.6, 4.9, -1.5)
N7: at (-3.006, 0.407, -1.427); force (-14.6, 6.4, -10.3)
C8: at (-0.382, 0.578, 0.699); force (29.4, 28.0, -36.4)
O9: at (0.897, 0.064, 1.203); force (-26.3, 20.7, 7.4)
C10: at (1.538, 0.941, 2.037); force (-25.4, -27.7, 1.7)
F11: at (2.630, 0.347, 2.435); force (10.1, -1.7, 7.6)
F12: at (1.842, 2.043, 1.405); force (5.5, 23.8, -5.0)
F13: at (0.792, 1.265, 3.120); force (10.3, -3.3, -16.3)
H14: at (-0.090, 0.888, -2.407); force (-2.3, 1.4, 2.8)
H15: at (1.127, -0.290, -3.002); force (-6.2, 10.0, 10.2)
H16: at (1.456, 0.653, -1.548); force (2.8, 6.9, 3.9)
H17: at (-1.629, -2.437, 0.115); force (5.7, 15.5, 8.5)
H18: at (-0.530, -1.937, 1.199); force (8.3, -2.4, 4.0)
H19: at (-0.216, 1.502, 0.043); force (-0.2, -26.2, 26.0)
H20: at (-1.098, 0.802, 1.460); force (-1.9, 2.2, 18.1)